Computed geometry (gas phase, Å, at the energy minimum):

17
C5H7FN2O2
C 0.416 0.012 1.293
H -1.872 0.640 -2.666
H 0.847 -1.601 -0.014
H 2.059 -0.458 2.570
N 0.497 -0.669 0.116
F -1.061 2.323 -0.695
C 0.972 -0.530 2.564
H -0.357 1.461 -3.104
H 0.586 0.073 3.385
O -0.134 -0.350 -2.113
C -0.072 0.118 -0.854
H -0.847 -0.018 -3.966
C -0.456 1.249 -0.190
O 0.690 -1.914 2.720
C -0.849 0.495 -3.011
N -0.162 1.180 1.133
H -0.258 -2.012 2.831
SMILES: COc1[nH]c(CO)nc1F